## Calculated interaction energies (isolated molecules, molecules kept rigid in the shapes that they have in contact, zero with the same shapes far apart, ±0.1 kcal/mol)

### NC(=S)NO and N-methylacetamide (CNC(C)=O), H···O

distance (Å)	interaction energy (kcal/mol)
1.36	-5.9
1.56	-14.1
1.76	-15.9
1.96	-15.0
2.16	-13.1
2.46	-10.2
2.76	-7.8
3.26	-5.0
3.76	-3.4
4.76	-1.7
5.76	-1.0
7.76	-0.5

### C=C[C@@H](O)CCl and pyrrole (c1cc[nH]c1), O···H

distance (Å)	interaction energy (kcal/mol)
1.65	-3.1
1.85	-6.6
2.05	-7.4
2.25	-7.0
2.45	-6.1
2.75	-4.8
3.05	-3.7
3.55	-2.3
4.05	-1.5
5.05	-0.7
6.05	-0.4
8.05	-0.1

### OC[C@@H]1CCO1 and methyl formate (COC=O), H···O

distance (Å)	interaction energy (kcal/mol)
1.50	-3.5
1.70	-7.4
1.90	-8.3
2.10	-7.8
2.30	-6.9
2.60	-5.5
2.90	-4.3
3.40	-2.8
3.90	-1.8
4.90	-0.8
5.90	-0.4
7.90	-0.1

### CC[S@@](C)=O and fluoromethane (CF), S···C

distance (Å)	interaction energy (kcal/mol)
3.84	-2.3
4.04	-4.5
4.24	-5.1
4.44	-4.8
4.64	-4.2
4.94	-3.3
5.24	-2.5
5.74	-1.6
6.24	-1.1
7.24	-0.5
8.24	-0.3
10.24	-0.1

### C=CC(O)C=C and ethane (CC), C···C

distance (Å)	interaction energy (kcal/mol)
3.23	-0.7
3.43	-1.8
3.63	-2.1
3.83	-1.9
4.03	-1.7
4.33	-1.3
4.63	-0.9
5.13	-0.5
5.63	-0.3
6.63	-0.1
7.63	-0.1
9.63	0.0

### CSCCCF and ammonia (N), C···N

distance (Å)	interaction energy (kcal/mol)
2.97	-2.7
3.17	-4.4
3.37	-4.8
3.57	-4.6
3.77	-4.2
4.07	-3.4
4.37	-2.7
4.87	-1.8
5.37	-1.2
6.37	-0.5
7.37	-0.3
9.37	-0.1